**Bond dissociation enthalpy by substituent, calculated (gas phase, 298.15 K, ±2 kJ/mol)**

substituent: molecule, product, bond dissociation enthalpy (kJ/mol)
cyclobutyl: CSCOC(=S)CC1CCC1, CSCOC(=S)[CH]C1CCC1 + [H], 370.4
2-oxopropyl: CSCOC(=S)CCC(C)=O, CSCOC(=S)[CH]CC(C)=O + [H], 371.2
2-thienyl: CSCOC(=S)Cc1cccs1, CSCOC(=S)[CH]c1cccs1 + [H], 320.1
dihydroxyboryl: CSCOC(=S)CB(O)O, CSCOC(=S)[CH]B(O)O + [H], 369.9
4-fluorophenyl: CSCOC(=S)Cc1ccc(F)cc1, CSCOC(=S)[CH]c1ccc(F)cc1 + [H], 343.2

H: CSSCOc1ccccc1, CSS[CH]Oc1ccccc1 + [H], 391.4
allyl: C=CCCSSCOc1ccccc1, C=CCCSS[CH]Oc1ccccc1 + [H], 395.5
trimethylsilyl: C[Si](C)(C)CSSCOc1ccccc1, C[Si](C)(C)CSS[CH]Oc1ccccc1 + [H], 387.6
2-thienyl: c1ccc(OCSSCc2cccs2)cc1, [CH](Oc1ccccc1)SSCc1cccs1 + [H], 393.0
hydroxymethyl: OCCSSCOc1ccccc1, OCCSS[CH]Oc1ccccc1 + [H], 383.2

methylsulfonyl: COP(=O)(CCCS(C)(=O)=O)OC, [CH2]CP(=O)(OC)OC + [CH2]S(C)(=O)=O, 388.9
formyl: COP(=O)(CCCC=O)OC, [CH2]CP(=O)(OC)OC + [CH2]C=O, 349.9
vinyl: C=CCCCP(=O)(OC)OC, [CH2]C=C + [CH2]CP(=O)(OC)OC, 311.5
cyclopropyl: COP(=O)(CCCC1CC1)OC, [CH2]CP(=O)(OC)OC + [CH2]C1CC1, 359.9
methoxy: COCCCP(=O)(OC)OC, [CH2]OC + [CH2]CP(=O)(OC)OC, 363.9